Bonds broken and formed, calculated (isolated molecules, 298.15 K, bond dissociation enthalpies in kJ/mol, from a machine-learned potential, ±3 kJ/mol)

CC(=O)CNS(=O)(=O)c1cccc(OC(C)=O)c1 + N → CC(=O)CN + CC(=O)Oc1cccc(S(N)(=O)=O)c1: ΔH 34.0 kJ/mol
  broken: C-N in CC(=O)CNS(=O)(=O)c1cccc(OC(C)=O)c1 367.9, N-H in N 448.6
  formed: C-N in CC(=O)CN 337.7, N-H in CC(=O)Oc1cccc(S(N)(=O)=O)c1 444.8

CC(=O)CNS(=O)(=O)c1cccc(S(C)(=O)=O)c1 + ClCl → CS(=O)(=O)c1cccc(S(=O)(=O)NCCl)c1 + CC(=O)Cl: ΔH -102.7 kJ/mol
  broken: C-C in CC(=O)CNS(=O)(=O)c1cccc(S(C)(=O)=O)c1 344.3, Cl-Cl in ClCl 242.0
  formed: C-Cl in CS(=O)(=O)c1cccc(S(=O)(=O)NCCl)c1 336.6, C-Cl in CC(=O)Cl 352.4

CC(=O)NCNS(=O)(=O)c1cccc(C(C)=O)c1 + C → CC + CC(=O)c1cccc(S(=O)(=O)NCNC=O)c1: ΔH 41.9 kJ/mol
  broken: C-C in CC(=O)NCNS(=O)(=O)c1cccc(C(C)=O)c1 378.4, C-H in C 438.0
  formed: C-C in CC 376.5, C-H in CC(=O)c1cccc(S(=O)(=O)NCNC=O)c1 398.0

CC(=O)NCNS(=O)(=O)c1cccc(C=O)c1 + ClCl → Cl + CC(=O)NC(Cl)NS(=O)(=O)c1cccc(C=O)c1: ΔH -111.6 kJ/mol
  broken: H-C in CC(=O)NCNS(=O)(=O)c1cccc(C=O)c1 395.3, Cl-Cl in ClCl 242.0
  formed: H-Cl in Cl 431.1, C-Cl in CC(=O)NC(Cl)NS(=O)(=O)c1cccc(C=O)c1 317.8